**Calculated bond strengths (gas phase, 298.15 K, some bonds left out, from a machine-learned potential, ±0.5 kcal/mol)**

COC(=O)c1ccc(OC)o1

bond,radicals formed,bond dissociation enthalpy (kcal/mol)
C-O,[CH3] (methyl radical) + COc1ccc(C([O])=O)o1,88.1
C-O,C[O] (methoxy radical) + COc1ccc([C]=O)o1,98.6
C-C,CO[C]=O + COc1cc[c]o1,115.8
C-O,COC(=O)c1cc[c]o1 + C[O] (methoxy radical),110.0
C-O,COC(=O)c1ccc([O])o1 + [CH3] (methyl radical),46.8
C-H,[CH2]OC(=O)c1ccc(OC)o1 + [H] (hydrogen atom),99.1
C-H,COC(=O)c1[c]cc(OC)o1 + [H] (hydrogen atom),120.5
C-H,COC(=O)c1c[c]c(OC)o1 + [H] (hydrogen atom),121.0
C-H,[CH2]Oc1ccc(C(=O)OC)o1 + [H] (hydrogen atom),99.4

CC(C)c1ccnc(C(N)=O)n1

bond,radicals formed,bond dissociation enthalpy (kcal/mol)
C-C,[CH3] (methyl radical) + C[CH]c1ccnc(C(N)=O)n1,77.5
C-C,C[CH]C (isopropyl radical) + NC(=O)c1n[c]ccn1,99.1
C-C,CC(C)c1ccn[c]n1 + N[C]=O,96.5
C-N,CC(C)c1ccnc([C]=O)n1 + [NH2] (amino radical),102.3
C-H,[CH2]C(C)c1ccnc(C(N)=O)n1 + [H] (hydrogen atom),102.5
C-H,C[C](C)c1ccnc(C(N)=O)n1 + [H] (hydrogen atom),86.1
C-H,CC(C)c1[c]cnc(C(N)=O)n1 + [H] (hydrogen atom),114.4
C-H,CC(C)c1c[c]nc(C(N)=O)n1 + [H] (hydrogen atom),107.2
N-H,CC(C)c1ccnc(C([NH])=O)n1 + [H] (hydrogen atom),115.4

COC1(C)CCCS1

bond,radicals formed,bond dissociation enthalpy (kcal/mol)
C-O,[CH3] (methyl radical) + CC1([O])CCCS1,77.6
C-O,C[O] (methoxy radical) + C[C]1CCCS1,80.7
C-C,CO[C]1CCCS1 + [CH3] (methyl radical),84.4
C-H,[CH2]OC1(C)CCCS1 + [H] (hydrogen atom),96.2
C-H,[CH2]C1(OC)CCCS1 + [H] (hydrogen atom),101.7
C-H,COC1(C)[CH]CCS1 + [H] (hydrogen atom),99.9
C-H,COC1(C)C[CH]CS1 + [H] (hydrogen atom),98.5
C-H,COC1(C)CC[CH]S1 + [H] (hydrogen atom),91.9

NC(Cc1ccccc1)C(=O)OC[N+](=O)[O-]

bond,radicals formed,bond dissociation enthalpy (kcal/mol)
C-N,[NH2] (amino radical) + O=C([CH]Cc1ccccc1)OC[N+](=O)[O-],80.6
C-C,N[CH]C(=O)OC[N+](=O)[O-] + [CH2]c1ccccc1 (benzyl radical),58.1
C-C,[CH2]C(N)C(=O)OC[N+](=O)[O-] + [c]1ccccc1 (phenyl radical),104.3
C-C,N[CH]Cc1ccccc1 + O=[C]OC[N+](=O)[O-],90.2
C-O,NC([C]=O)Cc1ccccc1 + [O]C[N+](=O)[O-],98.3
N-H,[NH]C(Cc1ccccc1)C(=O)OC[N+](=O)[O-] + [H] (hydrogen atom),102.9
C-H,N[C](Cc1ccccc1)C(=O)OC[N+](=O)[O-] + [H] (hydrogen atom),77.9
C-H,NC([CH]c1ccccc1)C(=O)OC[N+](=O)[O-] + [H] (hydrogen atom),90.9
C-H,NC(Cc1[c]cccc1)C(=O)OC[N+](=O)[O-] + [H] (hydrogen atom),112.7
C-H,NC(Cc1c[c]ccc1)C(=O)OC[N+](=O)[O-] + [H] (hydrogen atom),112.7
C-H,NC(Cc1cc[c]cc1)C(=O)OC[N+](=O)[O-] + [H] (hydrogen atom),113.0
C-H,NC(Cc1ccccc1)C(=O)O[CH][N+](=O)[O-] + [H] (hydrogen atom),100.1
C-N,[CH2]OC(=O)C(N)Cc1ccccc1 + O=[N+][O-],59.4

CC(=O)CCC#N

bond,radicals formed,bond dissociation enthalpy (kcal/mol)
C-C,[CH3] (methyl radical) + N#CCC[C]=O,86.0
C-C,C[C]=O (acetyl radical) + [CH2]CC#N,84.9
C-C,[CH2]C(C)=O + [CH2]C#N,77.9
C-C,[CH2]CC(C)=O + [C]#N,121.0
C-H,[CH2]C(=O)CCC#N + [H] (hydrogen atom),96.4
C-H,CC(=O)[CH]CC#N + [H] (hydrogen atom),94.1
C-H,CC(=O)C[CH]C#N + [H] (hydrogen atom),93.4

O=C(CO)CO[N+](=O)[O-]

bond,radicals formed,bond dissociation enthalpy (kcal/mol)
C-C,O=[C]CO[N+](=O)[O-] + [CH2]O,82.5
C-O,[CH2]C(=O)CO[N+](=O)[O-] + [OH] (hydroxyl radical),88.3
C-C,O=[C]CO + [CH2]O[N+](=O)[O-],82.6
C-O,[CH2]C(=O)CO + [O][N+](=O)[O-],72.8
C-H,O=C([CH]O)CO[N+](=O)[O-] + [H] (hydrogen atom),79.8
O-H,[O]CC(=O)CO[N+](=O)[O-] + [H] (hydrogen atom),107.1
N-O,[O]CC(=O)CO + O=[N+][O-],39.5

NS(=O)(=O)C1(C=O)CCC1

bond,radicals formed,bond dissociation enthalpy (kcal/mol)
N-S,[NH2] (amino radical) + O=CC1([S](=O)=O)CCC1,78.5
C-S,N[S](=O)=O + O=C[C]1CCC1,65.2
C-C,NS(=O)(=O)[C]1CCC1 + [CH]=O (formyl radical),82.9
N-H,[NH]S(=O)(=O)C1(C=O)CCC1 + [H] (hydrogen atom),106.8
C-H,NS(=O)(=O)C1([C]=O)CCC1 + [H] (hydrogen atom),90.4
C-H,NS(=O)(=O)C1(C=O)[CH]CC1 + [H] (hydrogen atom),100.0
C-H,NS(=O)(=O)C1(C=O)C[CH]C1 + [H] (hydrogen atom),100.8

c1csc(C2CN2)c1

bond,radicals formed,bond dissociation enthalpy (kcal/mol)
C-C,[c]1cccs1 + [CH]1CN1,114.3
C-H,[c]1csc(C2CN2)c1 + [H] (hydrogen atom),115.2
C-H,[c]1ccc(C2CN2)s1 + [H] (hydrogen atom),117.6
C-H,c1csc([C]2CN2)c1 + [H] (hydrogen atom),94.6
C-H,[CH]1NC1c1cccs1 + [H] (hydrogen atom),105.0
N-H,c1csc(C2C[N]2)c1 + [H] (hydrogen atom),95.0
C-H,[c]1ccsc1C1CN1 + [H] (hydrogen atom),115.5